Electron affinities of radicals, computed (isolated molecules, 298.15 K, from a machine-learned potential, ±0.03 eV)

radical,anion,electron affinity (eV)
[NH]c1nnn(B(O)O)n1,[NH-]c1nnn(B(O)O)n1,2.354
Nc1nnn(B([O])O)n1,Nc1nnn(B([O-])O)n1,4.004
[NH]c1nnn(CC(O)C(=O)O)c1C(=O)O,[NH-]c1nnn(CC(O)C(=O)O)c1C(=O)O,2.889
Nc1nnn(CC(O)C([O])=O)c1C(=O)O,Nc1nnn(CC(O)C(=O)[O-])c1C(=O)O,4.432
Nc1nnn(CC(O)C(=O)O)c1C([O])=O,Nc1nnn(CC(O)C(=O)O)c1C(=O)[O-],4.066
[NH]c1nnncc1C=Nc1ncnc(COC2CCOCC2)n1,[NH-]c1nnncc1C=Nc1ncnc(COC2CCOCC2)n1,3.740
Nc1nnoc1SC1=NN=N[N]1,Nc1nnoc1Sc1nnn[n-]1,4.220